# Calculated enthalpies of isomers (isolated molecules, 298.15 K, machine-learned potential, ±3 kJ/mol)

## C11H9NO2

isomer,ΔH relative to the lowest isomer listed (kJ/mol)
NC(=O)c1cccc2ccc(O)cc12,0
COC(=O)c1ccc2ccccc2n1,58
N#C[C@H]1C[C@H](c2ccccc2)OC1=O,97
O=Cc1ccc2ccc(CO)cc2n1,105
CC(=O)O/C=C\c1ccc(C#N)cc1,124
O=C(Cc1ccco1)c1ccncc1,180
CC(=O)c1cc(-c2ccccc2)on1,208
C#Cc1c(C=O)cccc1NC(C)=O,211
C=C/C=C(/C(=O)C=O)c1ccncc1,263
c1cc(-c2ccc([C@H]3CO3)o2)ccn1,274
C#C/C=C\Cc1ccc([N+](=O)[O-])cc1,551
O=[N+]([O-])c1ccc([C@@H]2[C@H]3C=C[C@H]32)cc1,615

## C4H7NO5

isomer,ΔH relative to the lowest isomer listed (kJ/mol)
NC(=O)CC(O)(O)C(=O)O,0
COOCC(=O)C[N+](=O)[O-],715

## C12H18FNSi

isomer,ΔH relative to the lowest isomer listed (kJ/mol)
C[Si](C)(C)[C@H]1Cc2cnccc2[C@@H](F)C1,0
C/N=C(\C[Si](C)(C)C)c1ccc(F)cc1,48